**Computed enthalpies of isomers (gas phase, 298.15 K)**

**C11H9F3 (±1 kJ/mol)**

| isomer | ΔH relative to the lowest isomer listed (kJ/mol) |
| --- | --- |
| C=Cc1cccc(/C=C\C(F)(F)F)c1 | 16 |
| C=Cc1cccc(/C=C/C(F)(F)F)c1 | 0 |

**C10H13N3O2S (±1.1 kJ/mol)**

| isomer | ΔH relative to the lowest isomer listed (kJ/mol) |
| --- | --- |
| CC(=O)[C@H]1CCc2cnnc(S)c2[C@]1(N)O | 1 |
| CC(=O)[C@H]1CCc2cnnc(S)c2[C@@]1(N)O | 0 |

**C13H14O2 (±1 kJ/mol)**

| isomer | ΔH relative to the lowest isomer listed (kJ/mol) |
| --- | --- |
| CC(=O)CCC(=O)/C=C\c1ccccc1 | 16 |
| CC(=O)CCC(=O)/C=C/c1ccccc1 | 0 |

**C17H23NO4 (±4 kJ/mol)**

| isomer | ΔH relative to the lowest isomer listed (kJ/mol) |
| --- | --- |
| COc1c(O)cc(CCO)cc1NC(=O)[C@H]1C[C@@H]2CC[C@@H]2C1 | 62 |
| CN(C(=O)O[C@H]1CCCCCO1)[C@@H]1COCc2ccccc21 | 0 |

**C13H16O3 (±3 kJ/mol)**

| isomer | ΔH relative to the lowest isomer listed (kJ/mol) |
| --- | --- |
| C=C[C@H](OC)O/C=C\c1ccc(OC)cc1 | 287 |
| C#CC[C@H](O)[C@@H](O)Cc1ccc(OC)cc1 | 276 |
| COc1ccc(C(=O)CC(=O)C(C)C)cc1 | 100 |
| CO[C@H]1CCC[C@@H]1C(=O)Oc1ccccc1 | 93 |
| C=C(C)[C@H](Cc1ccc(OC)cc1)C(=O)O | 93 |
| CC(=O)C[C@H](O)C(=O)Cc1ccc(C)cc1 | 56 |
| CC(=O)O[C@H]1CCC[C@H](c2ccccc2)O1 | 27 |
| CC(C)CC(=O)OC(=O)Cc1ccccc1 | 0 |

**C14H12N2O2 (±3 kJ/mol)**

| isomer | ΔH relative to the lowest isomer listed (kJ/mol) |
| --- | --- |
| N#Cc1ccc([C@H]2C(=O)NC(=O)[C@@H]2C2CC2)cc1 | 30 |
| C=CC[C@H]1C(=O)NC(=O)[C@@H]1c1ccc(C#N)cc1 | 0 |

**C11H13NO2 (±1 kJ/mol)**

| isomer | ΔH relative to the lowest isomer listed (kJ/mol) |
| --- | --- |
| COC(=O)[C@H]1N[C@H]1c1ccc(C)cc1 | 13 |
| COC(=O)[C@H]1N[C@@H]1c1ccc(C)cc1 | 0 |

**C8H13BO2 (±0.9 kJ/mol)**

| isomer | ΔH relative to the lowest isomer listed (kJ/mol) |
| --- | --- |
| C=C(C)/C(=C/B(O)O)C1CC1 | 6 |
| C=C(C)/C(=C\B(O)O)C1CC1 | 0 |